Bond dissociation enthalpy by substituent, calculated (gas phase, 298.15 K, ±0.6 kcal/mol):

substituent      molecule                             product                              bond dissociation enthalpy (kcal/mol)
acetoxy          CC(=O)Oc1cccnc1OC(C)=O               CC(=O)Oc1c[c]cnc1OC(C)=O + [H]       114.2
acetyl           CC(=O)Oc1ncccc1C(C)=O                CC(=O)Oc1nc[c]cc1C(C)=O + [H]        114.4
acetamido        CC(=O)Nc1cccnc1OC(C)=O               CC(=O)Nc1c[c]cnc1OC(C)=O + [H]       114.0
methyl           CC(=O)Oc1ncccc1C                     CC(=O)Oc1nc[c]cc1C + [H]             114.0
isopropyl        CC(=O)Oc1ncccc1C(C)C                 CC(=O)Oc1nc[c]cc1C(C)C + [H]         113.9
cyclopropyl      CC(=O)Oc1ncccc1C1CC1                 CC(=O)Oc1nc[c]cc1C1CC1 + [H]         113.9
trifluoromethyl  CC(=O)Oc1ncccc1C(F)(F)F              CC(=O)Oc1nc[c]cc1C(F)(F)F + [H]      114.9
chloro           CC(=O)Oc1ncccc1Cl                    CC(=O)Oc1nc[c]cc1Cl + [H]            114.2
amino            CC(=O)Oc1ncccc1N                     CC(=O)Oc1nc[c]cc1N + [H]             113.8
mercapto         CC(=O)Oc1ncccc1S                     CC(=O)Oc1nc[c]cc1S + [H]             114.2
methoxycarbonyl  COC(=O)c1cccnc1OC(C)=O               COC(=O)c1c[c]cnc1OC(C)=O + [H]       114.5
aminomethyl      CC(=O)Oc1ncccc1CN                    CC(=O)Oc1nc[c]cc1CN + [H]            114.0
tert-butyl       CC(=O)Oc1ncccc1C(C)(C)C              CC(=O)Oc1nc[c]cc1C(C)(C)C + [H]      113.9
ethynyl          C#Cc1cccnc1OC(C)=O                   C#Cc1c[c]cnc1OC(C)=O + [H]           114.4
dimethylamino    CC(=O)Oc1ncccc1N(C)C                 CC(=O)Oc1nc[c]cc1N(C)C + [H]         113.4
methoxy          COc1cccnc1OC(C)=O                    COc1c[c]cnc1OC(C)=O + [H]            113.7
nitro            CC(=O)Oc1ncccc1[N+](=O)[O-]          CC(=O)Oc1nc[c]cc1[N+](=O)[O-] + [H]  115.1
methylthio       CSc1cccnc1OC(C)=O                    CSc1c[c]cnc1OC(C)=O + [H]            113.9
methylsulfonyl   CC(=O)Oc1ncccc1S(C)(=O)=O            CC(=O)Oc1nc[c]cc1S(C)(=O)=O + [H]    114.8
cyano            CC(=O)Oc1ncccc1C#N                   CC(=O)Oc1nc[c]cc1C#N + [H]           114.9
formyl           CC(=O)Oc1ncccc1C=O                   CC(=O)Oc1nc[c]cc1C=O + [H]           114.5
hydroxy          CC(=O)Oc1ncccc1O                     CC(=O)Oc1nc[c]cc1O + [H]             113.9
carboxy          CC(=O)Oc1ncccc1C(=O)O                CC(=O)Oc1nc[c]cc1C(=O)O + [H]        114.6
phenyl           CC(=O)Oc1ncccc1-c1ccccc1             CC(=O)Oc1nc[c]cc1-c1ccccc1 + [H]     114.1
carbamoyl        CC(=O)Oc1ncccc1C(N)=O                CC(=O)Oc1nc[c]cc1C(N)=O + [H]        114.5
benzyl           CC(=O)Oc1ncccc1Cc1ccccc1             CC(=O)Oc1nc[c]cc1Cc1ccccc1 + [H]     114.0
fluoro           CC(=O)Oc1ncccc1F                     CC(=O)Oc1nc[c]cc1F + [H]             114.2
ethyl            CCc1cccnc1OC(C)=O                    CCc1c[c]cnc1OC(C)=O + [H]            114.0
hydroxymethyl    CC(=O)Oc1ncccc1CO                    CC(=O)Oc1nc[c]cc1CO + [H]            114.2
vinyl            C=Cc1cccnc1OC(C)=O                   C=Cc1c[c]cnc1OC(C)=O + [H]           114.1
H                2-acetoxypyridine (CC(=O)Oc1ccccn1)  CC(=O)Oc1cc[c]cn1 + [H]              114.3
bromo            CC(=O)Oc1ncccc1Br                    CC(=O)Oc1nc[c]cc1Br + [H]            114.2

substituent      molecule               product                         bond dissociation enthalpy (kcal/mol)
benzyl           CC(CC=O)CCc1ccccc1     CC([CH]C=O)CCc1ccccc1 + [H]     90.2
methylthio       CSCC(C)CC=O            CSCC(C)[CH]C=O + [H]            90.5
carbamoyl        CC(CC=O)CC(N)=O        CC([CH]C=O)CC(N)=O + [H]        91.4
methyl           CCC(C)CC=O             CCC(C)[CH]C=O + [H]             90.7
fluoro           CC(CF)CC=O             CC([CH]C=O)CF + [H]             91.7
dimethylamino    CC(CC=O)CN(C)C         CC([CH]C=O)CN(C)C + [H]         90.6
carboxy          CC(CC=O)CC(=O)O        CC([CH]C=O)CC(=O)O + [H]        91.5
vinyl            C=CCC(C)CC=O           C=CCC(C)[CH]C=O + [H]           90.8
hydroxymethyl    CC(CC=O)CCO            CC([CH]C=O)CCO + [H]            89.3
acetamido        CC(=O)NCC(C)CC=O       CC(=O)NCC(C)[CH]C=O + [H]       90.1
methylsulfonyl   CC(CC=O)CS(C)(=O)=O    CC([CH]C=O)CS(C)(=O)=O + [H]    91.1
trifluoromethyl  CC(CC=O)CC(F)(F)F      CC([CH]C=O)CC(F)(F)F + [H]      91.0
bromo            CC(CBr)CC=O            CC([CH]C=O)CBr + [H]            91.9
methoxycarbonyl  COC(=O)CC(C)CC=O       COC(=O)CC(C)[CH]C=O + [H]       91.4
cyclopropyl      CC(CC=O)CC1CC1         CC([CH]C=O)CC1CC1 + [H]         90.3
isopropyl        CC(C)CC(C)CC=O         CC(C)CC(C)[CH]C=O + [H]         90.5
formyl           CC(CC=O)CC=O           CC([CH]C=O)CC=O + [H]           90.5
acetyl           CC(=O)CC(C)CC=O        CC(=O)CC(C)[CH]C=O + [H]        90.4
nitro            CC(CC=O)C[N+](=O)[O-]  CC([CH]C=O)C[N+](=O)[O-] + [H]  91.9
ethyl            CCCC(C)CC=O            CCCC(C)[CH]C=O + [H]            90.1
amino            CC(CN)CC=O             CC([CH]C=O)CN + [H]             91.7
mercapto         CC(CS)CC=O             CC([CH]C=O)CS + [H]             91.6
H                CC(C)CC=O              CC(C)[CH]C=O + [H]              90.9
phenyl           CC(CC=O)Cc1ccccc1      CC([CH]C=O)Cc1ccccc1 + [H]      90.9
methoxy          COCC(C)CC=O            COCC(C)[CH]C=O + [H]            91.2
chloro           CC(CCl)CC=O            CC([CH]C=O)CCl + [H]            91.9
acetoxy          CC(=O)OCC(C)CC=O       CC(=O)OCC(C)[CH]C=O + [H]       91.7
cyano            CC(CC#N)CC=O           CC([CH]C=O)CC#N + [H]           92.3
aminomethyl      CC(CC=O)CCN            CC([CH]C=O)CCN + [H]            89.0
ethynyl          C#CCC(C)CC=O           C#CCC(C)[CH]C=O + [H]           92.1
hydroxy          CC(CO)CC=O             CC([CH]C=O)CO + [H]             90.7
tert-butyl       CC(CC=O)CC(C)(C)C      CC([CH]C=O)CC(C)(C)C + [H]      89.3

substituent  molecule                     product                              bond dissociation enthalpy (kcal/mol)
amino        Nc1ccc2ccc(Cc3ccccc3)nc2c1   Nc1c[c]c2ccc(Cc3ccccc3)nc2c1 + [H]   112.7
mercapto     Sc1ccc2ccc(Cc3ccccc3)nc2c1   Sc1c[c]c2ccc(Cc3ccccc3)nc2c1 + [H]   112.8
H            c1ccc(Cc2ccc3ccccc3n2)cc1    [c]1cccc2nc(Cc3ccccc3)ccc12 + [H]    112.8
chloro       Clc1ccc2ccc(Cc3ccccc3)nc2c1  Clc1c[c]c2ccc(Cc3ccccc3)nc2c1 + [H]  113.0
bromo        Brc1ccc2ccc(Cc3ccccc3)nc2c1  Brc1c[c]c2ccc(Cc3ccccc3)nc2c1 + [H]  112.9
methyl       Cc1ccc2ccc(Cc3ccccc3)nc2c1   Cc1c[c]c2ccc(Cc3ccccc3)nc2c1 + [H]   112.6
hydroxy      Oc1ccc2ccc(Cc3ccccc3)nc2c1   Oc1c[c]c2ccc(Cc3ccccc3)nc2c1 + [H]   113.0
fluoro       Fc1ccc2ccc(Cc3ccccc3)nc2c1   Fc1c[c]c2ccc(Cc3ccccc3)nc2c1 + [H]   113.2